Relaxed molecules, calculated positions (Å). Atoms in no particular order

atom x y z
C1 -0.223 1.459 -2.012
H2 0.451 2.826 0.306
H3 0.387 -2.915 -0.425
C4 0.983 1.890 0.163
H5 2.043 0.341 1.129
S6 -1.558 0.423 -1.345
C7 -1.414 -1.128 1.871
H8 -0.079 1.188 -3.057
H9 -0.897 -0.182 1.773
C10 1.092 1.402 -1.248
H11 0.629 -1.250 0.133
H12 -2.379 -1.105 2.359
H13 -1.884 -2.932 0.714
H14 1.491 0.387 -1.271
H15 1.410 1.690 2.217
H16 -0.643 2.468 -1.981
O17 -0.582 -2.237 2.237
H18 1.807 2.030 -1.789
C19 -0.117 -1.977 -0.178
C20 -1.120 -2.189 0.914
C21 1.502 1.274 1.224
S22 -0.897 -1.461 -1.736

SMILES: C=CCCSSC[C@@H]1CO1

---

atom x y z
F1 -1.052 2.500 0.048
H2 0.914 0.848 0.611
C3 0.331 0.007 0.258
O4 -0.183 0.025 -3.032
H5 0.052 -2.074 0.319
C6 1.732 -1.540 1.616
F7 -2.319 0.984 0.909
H8 -1.364 -0.607 -0.913
F9 2.403 -0.397 2.000
H10 1.342 -2.018 2.516
C11 -0.158 0.721 -2.052
F12 -2.650 1.642 -1.115
C13 0.626 -1.223 0.669
H14 2.455 -2.213 1.152
C15 -0.769 0.286 -0.726
H16 0.348 1.700 -2.050
C17 -1.705 1.359 -0.211

SMILES: O=C[C@@H](/C=C/CF)C(F)(F)F

---

atom x y z
C1 -2.546 1.435 -0.691
H2 2.315 -3.484 0.597
H3 -1.743 -0.472 -1.058
H4 1.816 0.723 1.548
H5 0.927 -0.045 -2.024
O6 -2.873 2.179 0.204
C7 -0.937 0.255 0.839
C8 1.546 -0.280 1.250
H9 0.714 2.167 -1.061
H10 -3.084 1.452 -1.655
H11 -1.764 -0.145 1.429
H12 -0.688 1.222 1.274
H13 3.520 -1.284 1.368
C14 -1.406 0.469 -0.607
C15 2.467 -1.361 1.150
C16 1.866 -2.517 0.748
S17 0.185 -2.296 0.495
Si18 0.003 1.064 -1.734
C19 0.265 -0.631 0.926
H20 -0.585 1.554 -2.998

SMILES: O=C[C@@H]([SiH3])Cc1cccs1

---

atom x y z
H1 -0.465 -1.853 1.741
H2 -1.797 -1.329 -0.841
C3 -0.011 0.044 -0.669
N4 -1.149 2.747 1.156
C5 -0.720 2.238 0.211
C6 -0.176 1.532 -0.948
H7 0.186 -2.455 0.201
H8 0.660 0.324 1.390
C9 -1.195 -0.782 -0.122
C10 -0.183 -1.580 0.730
H11 0.784 1.979 -1.207
C12 0.798 -0.391 0.578
N13 3.334 -0.892 0.218
H14 -0.848 1.685 -1.793
C15 2.215 -0.664 0.400
H16 -1.839 -0.168 0.506
H17 0.407 -0.435 -1.555

SMILES: N#CC[C@@H]1CC[C@H]1C#N

---

atom x y z
C1 2.565 -0.010 2.893
H2 -2.475 -1.678 -3.297
H3 -1.147 -0.518 -3.628
H4 0.966 -1.375 2.472
H5 1.058 2.184 0.103
H6 -0.969 0.709 0.137
H7 0.980 -0.069 -1.966
C8 -3.591 -0.196 -1.625
H9 -0.940 -0.805 1.036
H10 4.047 1.532 3.100
F11 -3.465 -1.124 -0.674
C12 3.164 1.203 2.572
C13 2.617 1.990 1.564
H14 2.981 -0.628 3.677
C15 1.479 1.566 0.885
Si16 0.263 -1.021 -1.090
C17 1.429 -0.431 2.214
O18 -2.428 0.097 -2.230
F19 -4.507 -0.649 -2.486
H20 3.074 2.935 1.306
O21 -0.967 -1.705 -1.967
C22 -0.333 -0.126 0.434
F23 -4.052 0.910 -1.070
H24 1.131 -2.143 -0.706
C25 0.866 0.353 1.205
C26 -1.746 -1.001 -2.857

SMILES: FC(F)(F)OCO[SiH2]Cc1ccccc1

---

atom x y z
H1 -3.827 0.060 -0.870
H2 0.715 0.715 -2.287
C3 -1.430 0.795 0.295
O4 -2.639 0.056 2.294
C5 1.040 0.304 -0.207
H6 -2.115 1.571 -0.056
C7 -3.052 -0.677 -1.039
H8 2.286 -1.011 -3.076
C9 -1.723 -0.451 -0.486
C10 2.603 -1.480 0.261
C11 0.294 1.809 1.655
H12 -0.724 1.430 3.460
H13 3.494 -2.430 -1.443
C14 2.131 -0.871 -2.015
H15 0.091 2.194 -0.431
C16 -1.713 0.629 1.782
N17 -0.716 1.308 2.460
C18 1.723 -0.498 0.706
C19 1.254 0.109 -1.571
H20 3.130 -2.091 0.981
O21 -1.972 -0.244 -1.877
H22 1.585 -0.356 1.770
O23 1.219 2.470 2.045
C24 0.022 1.334 0.232
H25 -3.386 -1.691 -1.216
H26 -1.101 -1.311 -0.269
C27 2.809 -1.669 -1.099

SMILES: O=C1NC(=O)[C@@H](c2ccccc2)[C@H]1[C@H]1CO1